Heats of reaction (calculated, gas phase, 298.15 K, ±0.04 eV)

reaction: type | reaction enthalpy (eV) | ΔG (eV)
CCOc1nonc1O + ClCl → CC(Cl)Oc1nonc1O + Cl: chlorination of a saturated carbon | -1.294 | -1.256
CCOc1scc2c(OC(CNC(C)=O)OC)cc(O)c(CC)c12 + ClCl → CCOc1sc(Cl)c2c(OC(CNC(C)=O)OC)cc(O)c(CC)c12 + Cl: chlorination of the aromatic ring | -1.033 | -0.976